**Calculated bond dissociation enthalpy by substituent (isolated molecules, 298.15 K, machine-learned potential, ±0.6 kcal/mol)**

substituent: molecule; product; bond dissociation enthalpy (kcal/mol)
methoxy: COC(NC(=O)c1ccccc1)C(F)(F)F; COC([NH])C(F)(F)F + O=[C]c1ccccc1; 98.0
bromo: O=C(NC(Br)C(F)(F)F)c1ccccc1; O=[C]c1ccccc1 + [NH]C(Br)C(F)(F)F; 96.6
aminomethyl: NCC(NC(=O)c1ccccc1)C(F)(F)F; [NH]C(CN)C(F)(F)F + O=[C]c1ccccc1; 98.0
formyl: O=CC(NC(=O)c1ccccc1)C(F)(F)F; [NH]C(C=O)C(F)(F)F + O=[C]c1ccccc1; 97.7
amino: NC(NC(=O)c1ccccc1)C(F)(F)F; [NH]C(N)C(F)(F)F + O=[C]c1ccccc1; 97.8
hydroxy: O=C(NC(O)C(F)(F)F)c1ccccc1; O=[C]c1ccccc1 + [NH]C(O)C(F)(F)F; 97.7
ethynyl: C#CC(NC(=O)c1ccccc1)C(F)(F)F; C#CC([NH])C(F)(F)F + O=[C]c1ccccc1; 97.3
acetamido: CC(=O)NC(NC(=O)c1ccccc1)C(F)(F)F; CC(=O)NC([NH])C(F)(F)F + O=[C]c1ccccc1; 96.8
methylthio: CSC(NC(=O)c1ccccc1)C(F)(F)F; CSC([NH])C(F)(F)F + O=[C]c1ccccc1; 96.1
cyano: N#CC(NC(=O)c1ccccc1)C(F)(F)F; N#CC([NH])C(F)(F)F + O=[C]c1ccccc1; 97.8
methylsulfonyl: CS(=O)(=O)C(NC(=O)c1ccccc1)C(F)(F)F; CS(=O)(=O)C([NH])C(F)(F)F + O=[C]c1ccccc1; 96.4
tert-butyl: CC(C)(C)C(NC(=O)c1ccccc1)C(F)(F)F; CC(C)(C)C([NH])C(F)(F)F + O=[C]c1ccccc1; 97.1
carbamoyl: NC(=O)C(NC(=O)c1ccccc1)C(F)(F)F; [NH]C(C(N)=O)C(F)(F)F + O=[C]c1ccccc1; 98.2
methyl: CC(NC(=O)c1ccccc1)C(F)(F)F; CC([NH])C(F)(F)F + O=[C]c1ccccc1; 97.0
nitro: O=C(NC([N+](=O)[O-])C(F)(F)F)c1ccccc1; O=[C]c1ccccc1 + [NH]C([N+](=O)[O-])C(F)(F)F; 98.1
vinyl: C=CC(NC(=O)c1ccccc1)C(F)(F)F; C=CC([NH])C(F)(F)F + O=[C]c1ccccc1; 97.4
trifluoromethyl: O=C(NC(C(F)(F)F)C(F)(F)F)c1ccccc1; O=[C]c1ccccc1 + [NH]C(C(F)(F)F)C(F)(F)F; 98.3
ethyl: CCC(NC(=O)c1ccccc1)C(F)(F)F; CCC([NH])C(F)(F)F + O=[C]c1ccccc1; 97.4
mercapto: O=C(NC(S)C(F)(F)F)c1ccccc1; O=[C]c1ccccc1 + [NH]C(S)C(F)(F)F; 94.7
acetyl: CC(=O)C(NC(=O)c1ccccc1)C(F)(F)F; CC(=O)C([NH])C(F)(F)F + O=[C]c1ccccc1; 98.2

phenyl: O=[N+]([O-])CC#CCc1ccccc1; O=[N+]([O-])CC#C[CH]c1ccccc1 + [H]; 79.6
cyano: N#CCC#CC[N+](=O)[O-]; N#C[CH]C#CC[N+](=O)[O-] + [H]; 84.4
ethynyl: C#CCC#CC[N+](=O)[O-]; C#C[CH]C#CC[N+](=O)[O-] + [H]; 81.1
cyclopropyl: O=[N+]([O-])CC#CCC1CC1; O=[N+]([O-])CC#C[CH]C1CC1 + [H]; 86.0
chloro: O=[N+]([O-])CC#CCCl; O=[N+]([O-])CC#C[CH]Cl + [H]; 87.0
hydroxy: O=[N+]([O-])CC#CCO; O=[N+]([O-])CC#C[CH]O + [H]; 83.2
methoxycarbonyl: COC(=O)CC#CC[N+](=O)[O-]; COC(=O)[CH]C#CC[N+](=O)[O-] + [H]; 86.1
mercapto: O=[N+]([O-])CC#CCS; O=[N+]([O-])CC#C[CH]S + [H]; 83.2
methylthio: CSCC#CC[N+](=O)[O-]; CS[CH]C#CC[N+](=O)[O-] + [H]; 82.1
methoxy: COCC#CC[N+](=O)[O-]; CO[CH]C#CC[N+](=O)[O-] + [H]; 83.7
carbamoyl: NC(=O)CC#CC[N+](=O)[O-]; NC(=O)[CH]C#CC[N+](=O)[O-] + [H]; 87.4
vinyl: C=CCC#CC[N+](=O)[O-]; C=C[CH]C#CC[N+](=O)[O-] + [H]; 79.2
aminomethyl: NCCC#CC[N+](=O)[O-]; NC[CH]C#CC[N+](=O)[O-] + [H]; 90.8
bromo: O=[N+]([O-])CC#CCBr; O=[N+]([O-])CC#C[CH]Br + [H]; 88.2
amino: NCC#CC[N+](=O)[O-]; N[CH]C#CC[N+](=O)[O-] + [H]; 80.5
methylsulfonyl: CS(=O)(=O)CC#CC[N+](=O)[O-]; CS(=O)(=O)[CH]C#CC[N+](=O)[O-] + [H]; 92.0
nitro: O=[N+]([O-])CC#CC[N+](=O)[O-]; O=[N+]([O-])[CH]C#CC[N+](=O)[O-] + [H]; 88.4
acetamido: CC(=O)NCC#CC[N+](=O)[O-]; CC(=O)N[CH]C#CC[N+](=O)[O-] + [H]; 82.1
fluoro: O=[N+]([O-])CC#CCF; O=[N+]([O-])CC#C[CH]F + [H]; 88.9
methyl: CCC#CC[N+](=O)[O-]; C[CH]C#CC[N+](=O)[O-] + [H]; 88.7

vinyl: C=CCC(O)C(C)=O; C=CC[C](O)C(C)=O + [H]; 79.9
hydroxy: CC(=O)C(O)CO; CC(=O)[C](O)CO + [H]; 83.0
chloromethyl: CC(=O)C(O)CCCl; CC(=O)[C](O)CCCl + [H]; 79.6
4-chlorophenyl: CC(=O)C(O)Cc1ccc(Cl)cc1; CC(=O)[C](O)Cc1ccc(Cl)cc1 + [H]; 79.6
H: CC(=O)C(C)O; C[C](O)C(C)=O + [H]; 78.5
phenyl: CC(=O)C(O)Cc1ccccc1; CC(=O)[C](O)Cc1ccccc1 + [H]; 79.4
formyl: CC(=O)C(O)CC=O; CC(=O)[C](O)CC=O + [H]; 80.1
methoxycarbonyl: COC(=O)CC(O)C(C)=O; COC(=O)C[C](O)C(C)=O + [H]; 81.4